## Calculated geometry of Cl[C@@H]1N[C@H](Cl)S[C@@H]1Cl, C3H4Cl3NS (isolated molecules, Å, at the energy minimum)

Rotational constants (GHz): 1.599, 0.810, 0.656

12
Cl[C@@H]1N[C@H](Cl)S[C@@H]1Cl C3H4Cl3NS
Cl -0.105 1.248 1.881
C -0.467 0.866 0.153
N -0.985 -0.438 -0.068
C -0.004 -1.474 0.032
Cl 0.114 -2.227 1.681
S 1.566 -0.729 -0.467
C 0.785 0.890 -0.719
Cl 1.903 2.211 -0.401
H -1.182 1.620 -0.159
H -1.839 -0.646 0.429
H -0.258 -2.310 -0.607
H 0.472 0.991 -1.754